Calculated molecules in contact (gas phase, best geometry found, against the relaxed molecules far apart, ±0.4 kJ/mol)

| pair | energy gained on contact (kJ/mol) |
| --- | --- |
| CCC(O)O with dimethyl ether, COC | 31 |
| CC[C@@H]1C=CC1 with acetylene, C#C | 10 |
| CCOC(=O)O with acetic acid, CC(=O)O | 41 |
| O=C(O)OCS with benzonitrile, N#Cc1ccccc1 | 37 |